Conformers, calculated (gas phase, atoms numbered as in the SMILES, hydrogens last, ±0.4 kJ/mol):

O=C(O[C@@H]1COc2nnoc21)c1ncccn1:

conformer: shape | energy above the lowest (kJ/mol)
1: O1-C2-O3-C4 2°; C2-O3-C4-C5 -75°; O1-C2-C12-N13 -30° | 0.00
2: O1-C2-O3-C4 3°; C2-O3-C4-C5 -74°; O1-C2-C12-N13 18° | 0.04
3: O1-C2-O3-C4 2°; C2-O3-C4-C5 -74°; O1-C2-C12-N13 -2° | 0.18
4: O1-C2-O3-C4 0°; C2-O3-C4-C5 -171°; O1-C2-C12-N13 1° | 2.90

CNc1onnc1OC:

1: C1-N2-C3-O4 -22°; N6-C7-O8-C9 -67° | 0.00
2: C1-N2-C3-O4 24°; N6-C7-O8-C9 1° | 0.33
3: C1-N2-C3-O4 155°; N6-C7-O8-C9 -6° | 2.53
4: C1-N2-C3-O4 160°; N6-C7-O8-C9 65° | 2.77

NN[C@@H]1CCC[C@@H]1Oc1cnnc2cnccc12:

1: H19-N1-N2-C3 -154°; N1-N2-C3-C4 -163°; C6-C7-O8-C9 159°; C7-O8-C9-C10 -2° | 0.00
2: H19-N1-N2-C3 86°; N1-N2-C3-C4 -79°; C6-C7-O8-C9 166°; C7-O8-C9-C10 -1° | 3.29
3: H19-N1-N2-C3 -86°; N1-N2-C3-C4 -60°; C6-C7-O8-C9 79°; C7-O8-C9-C10 1° | 4.60
4: H19-N1-N2-C3 87°; N1-N2-C3-C4 -66°; C6-C7-O8-C9 148°; C7-O8-C9-C10 15° | 7.90
5: H19-N1-N2-C3 -87°; N1-N2-C3-C4 -62°; C6-C7-O8-C9 161°; C7-O8-C9-C10 -13° | 13.15

NN[C@@H]1CCC[C@H]1Oc1cnnc2cnccc12:

1: H19-N1-N2-C3 -157°; N1-N2-C3-C4 -174°; C6-C7-O8-C9 -168°; C7-O8-C9-C10 2° | 0.00
2: H19-N1-N2-C3 -91°; N1-N2-C3-C4 57°; C6-C7-O8-C9 -172°; C7-O8-C9-C10 -4° | 4.54
3: H19-N1-N2-C3 -85°; N1-N2-C3-C4 -69°; C6-C7-O8-C9 -77°; C7-O8-C9-C10 -1° | 15.48
4: H19-N1-N2-C3 -35°; N1-N2-C3-C4 177°; C6-C7-O8-C9 -168°; C7-O8-C9-C10 1° | 17.31

CN(C)c1cc(CO)no1:

1: C1-N2-C4-C5 154°; C5-C6-C7-O8 59°; C6-C7-O8-H20 60° | 0.00
2: C1-N2-C4-C5 14°; C5-C6-C7-O8 -44°; C6-C7-O8-H20 177° | 5.47